Reaction thermochemistry (calculated, isolated molecules, 298.15 K, ±3 kJ/mol)

reaction: type | ΔH (kJ/mol)
COC(C)CC#N + water, O ⇌ COC(C)CC(N)=O: addition of water to the C≡N bond | -75.8
COC(C)CC#N + chlorine, ClCl ⇌ COC(C)(Cl)CC#N + hydrogen chloride, Cl: chlorination of a saturated carbon | -139.2
COC(C)CC(=O)O + methylamine, CN ⇌ CNC(=O)CC(C)OC + water, O: condensation of the acid with methylamine | -30.8
COC(C)CC(=O)O + chlorine, ClCl ⇌ CC(CC(=O)O)OCCl + hydrogen chloride, Cl: chlorination of a saturated carbon | -134.0
COC(C)CC(C)(C)C + methane, C ⇌ ethane, CC + COCCC(C)(C)C: exchange of groups with methane | 20.9
COC(C)CC(C)(C)C + chlorine, ClCl ⇌ COC(C)CC(C)(C)CCl + hydrogen chloride, Cl: chlorination of a saturated carbon | -125.7
COC(C)CC(C)C + chlorine, ClCl ⇌ CC(C)CC(C)OCCl + hydrogen chloride, Cl: chlorination of a saturated carbon | -132.8
COC(C)CC(C)C + methane, C ⇌ propane, CCC + CCC(C)OC: exchange of groups with methane | 17.1
COC(C)CC(F)(F)F + chlorine, ClCl ⇌ COC(CCl)CC(F)(F)F + hydrogen chloride, Cl: chlorination of a saturated carbon | -115.1
COC(C)CC(F)(F)F + methane, C ⇌ ethane, CC + COCCC(F)(F)F: exchange of groups with methane | 20.3
COC(C)CC(N)=O + water, O ⇌ COC(C)CC(=O)O + ammonia, N: hydrolysis of the C(=O)-N bond | 7.2
COC(C)CC(N)=O + chlorine, ClCl ⇌ COC(CCl)CC(N)=O + hydrogen chloride, Cl: chlorination of a saturated carbon | -113.1
COC(C)CN(C)C + chlorine, ClCl ⇌ COC(C)C(Cl)N(C)C + hydrogen chloride, Cl: chlorination of a saturated carbon | -146.6
COC(C)CN(C)C + methane, C ⇌ trimethylamine, CN(C)C + COC(C)C: exchange of groups with methane | 11.2
COC(C)CNC(C)=O + chlorine, ClCl ⇌ COC(C)CNC(=O)CCl + hydrogen chloride, Cl: chlorination of a saturated carbon | -113.5
COC(C)CNC(C)=O + methane, C ⇌ CCNC(C)=O + CCOC: exchange of groups with methane | 29.1